## Geometry, calculated (isolated molecules, Å, at the energy minimum)

24
C7H13FO2S
O 0.782 1.896 2.406
H 0.614 -2.618 -0.112
H -0.239 2.946 0.034
H -1.532 -1.816 1.197
C 0.427 0.035 0.633
C 0.309 -1.929 -0.903
H 2.059 -0.679 -0.581
H 1.369 3.666 0.301
F 0.695 0.258 -1.714
C -1.089 0.198 0.591
C -1.212 -1.802 -0.933
O 2.700 1.266 0.955
C 0.975 -0.594 -0.636
H 0.700 -0.623 1.466
S 1.297 1.523 1.119
H 1.135 2.487 -1.028
H -1.358 0.877 -0.220
C 0.832 2.780 -0.029
H -1.431 0.637 1.527
H -1.658 -2.786 -1.077
H -2.822 -1.045 0.292
H 0.689 -2.325 -1.845
C -1.740 -1.161 0.346
H -1.502 -1.191 -1.790

Structure: CS(=O)(=O)[C@H]1CCCC[C@H]1F